# Calculated reaction energies (isolated molecules, 298.15 K, ±1 kcal/mol)

reaction: type | ΔH (kcal/mol) | ΔG (kcal/mol)
- O=C(NC1CNCN1)c1nnsc1C(O)c1cncs1 + O -> NC1CNCN1 + O=C(O)c1nnsc1C(O)c1cncs1: hydrolysis of the C(=O)-N bond | 12.4 | 10.4
- O=C(NC1CNc2ccccc21)c1ccccc1 + ClCl -> O=C(NC1CNc2ccc(Cl)cc21)c1ccccc1 + Cl: chlorination of the aromatic ring | -28.8 | -28.2
- O=C(NC1CSc2ncnc(B(O)O)c2C1)C1CCCCNC1 + C -> CC1CCCCNC1 + O=CNC1CSc2ncnc(B(O)O)c2C1: exchange of groups with methane | 9.4 | 6.0